Bonds broken and formed (calculated, isolated molecules, 298.15 K, bond dissociation enthalpies in kcal/mol, machine-learned potential, ±0.5 kcal/mol):

COC(=O)COC(=O)C(O)C#N + hydrogen, [H][H] -> COC(=O)C(O)C#N + methyl formate, COC=O
Broken: C-C in COC(=O)COC(=O)C(O)C#N 92.0, H-H in hydrogen, [H][H] 104.1
Formed: C-H in COC(=O)C(O)C#N 100.8, C-H in methyl formate, COC=O 99.4
ΔH = 196.1 - 200.2 = -4.1 kcal/mol